**Bond lengths and angles (computed, isolated molecules, atoms numbered as in the SMILES, hydrogens last)**

**Cc1csnc1/C=N\[C@H]1O[C@H]1[Si](C)(C)C**

{"bond": "C1-C2", "length_angstrom": 1.498}
{"bond": "C2:C3", "length_angstrom": 1.369}
{"bond": "C3:S4", "length_angstrom": 1.698}
{"bond": "S4:N5", "length_angstrom": 1.635}
{"bond": "N5:C6", "length_angstrom": 1.327}
{"bond": "C6-C7", "length_angstrom": 1.473}
{"bond": "C7=N8", "length_angstrom": 1.276}
{"bond": "N8-C9", "length_angstrom": 1.418}
{"bond": "C9-O10", "length_angstrom": 1.411}
{"bond": "O10-C11", "length_angstrom": 1.458}
{"bond": "C11-Si12", "length_angstrom": 1.884}
{"bond": "Si12-C13", "length_angstrom": 1.869}
{"bond": "Si12-C14", "length_angstrom": 1.869}
{"bond": "Si12-C15", "length_angstrom": 1.858}
{"bond": "C6:C2", "length_angstrom": 1.431}
{"bond": "C11-C9", "length_angstrom": 1.472}

{"angle": "C1-C2-C3", "value_degrees": 125.5}
{"angle": "C1-C2-C6", "value_degrees": 125.2}
{"angle": "C3-C2-C6", "value_degrees": 109.3}
{"angle": "C2-C3-S4", "value_degrees": 109.6}
{"angle": "C3-S4-N5", "value_degrees": 95.6}
{"angle": "S4-N5-C6", "value_degrees": 109.4}
{"angle": "N5-C6-C7", "value_degrees": 121.5}
{"angle": "N5-C6-C2", "value_degrees": 116.1}
{"angle": "C7-C6-C2", "value_degrees": 122.3}
{"angle": "C6-C7-N8", "value_degrees": 129.8}
{"angle": "C7-N8-C9", "value_degrees": 120.7}
{"angle": "N8-C9-O10", "value_degrees": 114.6}
{"angle": "N8-C9-C11", "value_degrees": 119.4}
{"angle": "O10-C9-C11", "value_degrees": 60.7}

**CS[C@H]1C[C@]2(S)NCSC[C@@]2(P(C)C)CS1**

{"bond": "C1-S2", "length_angstrom": 1.800}
{"bond": "S2-C3", "length_angstrom": 1.822}
{"bond": "C3-C4", "length_angstrom": 1.529}
{"bond": "C4-C5", "length_angstrom": 1.528}
{"bond": "C5-S6", "length_angstrom": 1.843}
{"bond": "C5-N7", "length_angstrom": 1.464}
{"bond": "N7-C8", "length_angstrom": 1.442}
{"bond": "C8-S9", "length_angstrom": 1.833}
{"bond": "S9-C10", "length_angstrom": 1.811}
{"bond": "C10-C11", "length_angstrom": 1.542}
{"bond": "C11-P12", "length_angstrom": 1.919}
{"bond": "P12-C13", "length_angstrom": 1.841}
{"bond": "P12-C14", "length_angstrom": 1.839}
{"bond": "C11-C15", "length_angstrom": 1.533}
{"bond": "C15-S16", "length_angstrom": 1.811}
{"bond": "S16-C3", "length_angstrom": 1.813}
{"bond": "C11-C5", "length_angstrom": 1.564}

{"angle": "C1-S2-C3", "value_degrees": 96.9}
{"angle": "S2-C3-C4", "value_degrees": 113.9}
{"angle": "S2-C3-S16", "value_degrees": 114.5}
{"angle": "C4-C3-S16", "value_degrees": 113.3}
{"angle": "C3-C4-C5", "value_degrees": 117.9}
{"angle": "C4-C5-S6", "value_degrees": 109.6}
{"angle": "C4-C5-N7", "value_degrees": 106.4}
{"angle": "C4-C5-C11", "value_degrees": 111.3}
{"angle": "S6-C5-N7", "value_degrees": 107.9}
{"angle": "S6-C5-C11", "value_degrees": 108.6}
{"angle": "N7-C5-C11", "value_degrees": 113.0}
{"angle": "C5-N7-C8", "value_degrees": 115.7}
{"angle": "N7-C8-S9", "value_degrees": 115.7}
{"angle": "C8-S9-C10", "value_degrees": 97.8}

**N#Cc1ccccc1Oc1cocn1**

{"bond": "N1#C2", "length_angstrom": 1.158}
{"bond": "C2-C3", "length_angstrom": 1.432}
{"bond": "C3:C4", "length_angstrom": 1.396}
{"bond": "C4:C5", "length_angstrom": 1.386}
{"bond": "C5:C6", "length_angstrom": 1.391}
{"bond": "C6:C7", "length_angstrom": 1.390}
{"bond": "C7:C8", "length_angstrom": 1.388}
{"bond": "C8-O9", "length_angstrom": 1.368}
{"bond": "O9-C10", "length_angstrom": 1.354}
{"bond": "C10:C11", "length_angstrom": 1.350}
{"bond": "C11:O12", "length_angstrom": 1.369}
{"bond": "O12:C13", "length_angstrom": 1.347}
{"bond": "C13:N14", "length_angstrom": 1.291}
{"bond": "C8:C3", "length_angstrom": 1.398}
{"bond": "N14:C10", "length_angstrom": 1.380}

{"angle": "N1-C2-C3", "value_degrees": 178.5}
{"angle": "C2-C3-C4", "value_degrees": 120.3}
{"angle": "C2-C3-C8", "value_degrees": 120.0}
{"angle": "C4-C3-C8", "value_degrees": 119.7}
{"angle": "C3-C4-C5", "value_degrees": 120.2}
{"angle": "C4-C5-C6", "value_degrees": 119.5}
{"angle": "C5-C6-C7", "value_degrees": 121.0}
{"angle": "C6-C7-C8", "value_degrees": 119.3}
{"angle": "C7-C8-O9", "value_degrees": 124.1}
{"angle": "C7-C8-C3", "value_degrees": 120.3}
{"angle": "O9-C8-C3", "value_degrees": 115.6}
{"angle": "C8-O9-C10", "value_degrees": 118.4}
{"angle": "O9-C10-C11", "value_degrees": 126.7}
{"angle": "O9-C10-N14", "value_degrees": 122.7}